Calculated conformers of CSCOC(=O)c1nonc1/C=C\C1CCCC1 (gas phase, atoms numbered as in the SMILES, hydrogens last, ±0.1 kcal/mol)

conformer: shape, energy above the lowest (kcal/mol)
1: C1-S2-C3-O4 -68°; S2-C3-O4-C5 -84°; C3-O4-C5-O6 -6°; O4-C5-C7-N8 -12°; N10-C11-C12-C13 21°, 0.00
2: C1-S2-C3-O4 -69°; S2-C3-O4-C5 -83°; C3-O4-C5-O6 -6°; O4-C5-C7-N8 -1°; N10-C11-C12-C13 -20°, 0.08
3: C1-S2-C3-O4 -66°; S2-C3-O4-C5 -173°; C3-O4-C5-O6 3°; O4-C5-C7-N8 12°; N10-C11-C12-C13 -21°, 1.08
4: C1-S2-C3-O4 -67°; S2-C3-O4-C5 -176°; C3-O4-C5-O6 1°; O4-C5-C7-N8 -1°; N10-C11-C12-C13 21°, 1.16
5: C1-S2-C3-O4 -67°; S2-C3-O4-C5 -173°; C3-O4-C5-O6 2°; O4-C5-C7-N8 3°; N10-C11-C12-C13 23°, 1.17